Proton affinities, calculated (isolated molecules, 298.15 K, machine-learned potential, ±2 kJ/mol)

NC(=O)c1ccccn1 (2-carbamoylpyridine)

| ion formed | atom | proton affinity (kJ/mol) |
| --- | --- | --- |
| NC(=O)c1cccc[nH+]1 | N | 920 |
| NC(=[OH+])c1ccccn1 | O | 896 |

CC(C)(CCc1ccccc1)S(C)(=O)=O

| ion formed | atom | proton affinity (kJ/mol) |
| --- | --- | --- |
| CC(C)(CCc1ccccc1)S(C)(=O)=[OH+] | O | 873 |

CC(=O)NC=CB(O)O

| ion formed | atom | proton affinity (kJ/mol) |
| --- | --- | --- |
| CC(=[OH+])NC=CB(O)O | O | 896 |
| CC(=O)NC=CB(O)[OH2+] | O | 774 |

CC(=O)NC=CC(O)[SiH3]

| ion formed | atom | proton affinity (kJ/mol) |
| --- | --- | --- |
| CC(=[OH+])NC=CC(O)[SiH3] | O | 914 |

O=CCCl

| ion formed | atom | proton affinity (kJ/mol) |
| --- | --- | --- |
| [OH+]=CCCl | O | 759 |

COCOC(=N)CCCO

| ion formed | atom | proton affinity (kJ/mol) |
| --- | --- | --- |
| COCOC(=[NH2+])CCCO | N | 994 |
| COC[OH+]C(=N)CCCO | O | 863 |